Conformers of FC(F)(F)O[C@@H]1CCO[C@](S)(S[C@H]2CCCCCN2)S1 (calculated, gas phase, atoms numbered as in the SMILES, hydrogens last, ±0.004 eV)

conformer	shape	relative energy (eV)
1	F1-C2-O5-C6 -57°; C2-O5-C6-C7 -134°; O9-C10-S11-H26 -55°; O9-C10-S12-C13 -46°; C10-S12-C13-C14 163°; O5 on C6 equatorial; S11 on C10 axial; S12 on C10 equatorial	0.000
2	F1-C2-O5-C6 -54°; C2-O5-C6-C7 -144°; O9-C10-S11-H26 66°; O9-C10-S12-C13 -164°; C10-S12-C13-C14 173°	0.136
3	F1-C2-O5-C6 65°; C2-O5-C6-C7 -146°; O9-C10-S11-H26 -162°; O9-C10-S12-C13 49°; C10-S12-C13-C14 161°; hydrogen bond N19-H···O9 2.22 Å	0.153
4	F1-C2-O5-C6 -176°; C2-O5-C6-C7 -147°; O9-C10-S11-H26 52°; O9-C10-S12-C13 51°; C10-S12-C13-C14 121°	0.374
5	F1-C2-O5-C6 -177°; C2-O5-C6-C7 -137°; O9-C10-S11-H26 -82°; O9-C10-S12-C13 -175°; C10-S12-C13-C14 104°; O5 on C6 axial; S11 on C10 equatorial; S12 on C10 axial	0.382